## Computed geometry (isolated molecules, Å, at the energy minimum)

### O=[N+]([O-])c1cc(O)cc(C(F)(F)F)c1, C7H4F3NO3

Rotational constants (GHz): 0.977, 0.481, 0.341

18
O=[N+]([O-])c1cc(O)cc(C(F)(F)F)c1
O -2.5223 -2.5931 -0.1799
N -2.1938 -1.5659 -0.7548
O -2.7651 -1.0889 -1.7215
C -1.0166 -0.8492 -0.2397
C -0.3754 -1.3659 0.8757
C 0.7387 -0.6945 1.3614
O 1.4345 -1.1190 2.4440
C 1.1910 0.4648 0.7346
C 0.5199 0.9448 -0.3790
C 0.9814 2.2200 -1.0284
F 0.3097 3.2760 -0.5532
F 2.2783 2.4472 -0.8096
F 0.7913 2.1958 -2.3492
C -0.6009 0.2971 -0.8884
H -0.7477 -2.2691 1.3360
H 1.0428 -1.9264 2.7850
H 2.0630 0.9687 1.1229
H -1.1287 0.6576 -1.7560

### Clc1ccc(CO/C=C/Cc2ccccc2)cc1, C16H15ClO

Rotational constants (GHz): 0.406, 0.348, 0.205

33
Clc1ccc(CO/C=C/Cc2ccccc2)cc1
Cl -0.0858 -3.5866 -2.5401
C -0.8416 -2.0818 -2.1345
C -1.7385 -2.0312 -1.0782
C -2.3097 -0.8095 -0.7382
C -1.9973 0.3482 -1.4426
C -2.5918 1.6789 -1.0521
O -1.6443 2.7339 -1.1182
C -0.6072 2.6673 -0.2370
C -0.4605 1.8297 0.7899
C 0.7759 1.8008 1.6332
C 1.4598 0.4482 1.6162
C 2.2026 0.0257 2.7189
C 2.8416 -1.2089 2.7180
C 2.7404 -2.0462 1.6116
C 2.0013 -1.6366 0.5078
C 1.3677 -0.3974 0.5109
C -1.1070 0.2690 -2.5120
C -0.5231 -0.9412 -2.8617
H -1.9658 -2.9269 -0.5196
H -2.9888 -0.7600 0.1039
H -3.0307 1.6195 -0.0525
H -3.3746 1.9710 -1.7497
H 0.1408 3.4105 -0.4790
H -1.2099 1.0810 1.0078
H 0.5356 2.0481 2.6699
H 1.4725 2.5681 1.2846
H 2.2760 0.6681 3.5876
H 3.4101 -1.5204 3.5833
H 3.2279 -3.0109 1.6137
H 1.9084 -2.2825 -0.3553
H 0.7873 -0.0905 -0.3496
H -0.8495 1.1671 -3.0566
H 0.1781 -1.0043 -3.6806

### Clc1ccc(CO/C=C\Cc2ccccc2)cc1, C16H15ClO

Rotational constants (GHz): 0.416, 0.351, 0.210

33
Clc1ccc(CO/C=C\Cc2ccccc2)cc1
Cl 1.2807 -0.6380 -4.1353
C 1.2186 0.4473 -2.7874
C 2.3095 0.5378 -1.9353
C 2.2426 1.3989 -0.8444
C 1.1036 2.1618 -0.6039
C 0.9882 3.0185 0.6247
O 0.1842 2.3861 1.6201
C 0.8093 1.3295 2.2254
C 0.1837 0.1869 2.4994
C -1.2228 -0.1324 2.0955
C -1.2984 -1.2882 1.1223
C -0.4722 -1.3201 -0.0022
C -0.5623 -2.3583 -0.9216
C -1.4780 -3.3881 -0.7250
C -2.3002 -3.3699 0.3952
C -2.2089 -2.3256 1.3112
C 0.0236 2.0564 -1.4804
C 0.0721 1.2032 -2.5738
H 3.1895 -0.0600 -2.1204
H 3.0868 1.4678 -0.1708
H 0.4849 3.9563 0.4018
H 1.9785 3.2381 1.0351
H 1.8449 1.5041 2.5021
H 0.7473 -0.5685 3.0312
H -1.6695 0.7545 1.6445
H -1.8165 -0.3768 2.9786
H 0.2477 -0.5263 -0.1537
H 0.0812 -2.3627 -1.7914
H -1.5470 -4.1978 -1.4376
H -3.0116 -4.1674 0.5587
H -2.8525 -2.3160 2.1818
H -0.8712 2.6363 -1.2960
H -0.7658 1.1125 -3.2486